Isomers, computed (gas phase, 298.15 K):

C3H6FNO2 (±1.4 kJ/mol):

isomer	relative enthalpy (kJ/mol)
CC[C@H](F)[N+](=O)[O-]	338
O=N[C@H](O)CCF	308
O/N=C(\O)CCF	215
O=C(CCF)NO	206
O=CN(CO)CF	87
O=C(CO)NCF	65
N[C@H](CF)C(=O)O	46
NC(=O)C[C@H](O)F	0

C4H6BrNO2 (±0.8 kJ/mol):

isomer	relative enthalpy (kJ/mol)
CCC(=O)O/N=C/Br	11
CCC(=O)O/N=C\Br	0

C8H14F2N2O2 (±1 kJ/mol):

isomer	relative enthalpy (kJ/mol)
NC[C@H]1CCN(C(F)F)C[C@H]1C(=O)O	3
NC[C@H]1CCN(C(F)F)C[C@@H]1C(=O)O	0

C4H5F3O3 (±0.8 kJ/mol):

isomer	relative enthalpy (kJ/mol)
OC[C@H]1O[C@H]1OC(F)(F)F	7
OC[C@H]1O[C@@H]1OC(F)(F)F	0

C8H9N7O (±3 kJ/mol):

isomer	relative enthalpy (kJ/mol)
O/N=C\c1nc(CCc2cnncn2)n[nH]1	219
Cc1nnc(NC(=O)Nc2ccnnc2)[nH]1	5
NC(=O)n1ncnc1CNc1cccnn1	0

C10H11FO2Si (±1 kJ/mol):

isomer	relative enthalpy (kJ/mol)
O=C(/C=C/[SiH3])OCc1ccc(F)cc1	3
O=C(/C=C\[SiH3])OCc1ccc(F)cc1	0